# Geometry and vibrations, computed (gas phase, Å, at the energy minimum)

## CC(=O)c1c[nH]c2cc(N(C)C)ccc12, C12H14N2O

29
CC(=O)c1c[nH]c2cc(N(C)C)ccc12
C -1.155 -1.424 2.309
H 1.775 -1.673 -3.194
C -1.445 -0.109 2.024
H -2.364 -0.167 4.694
H 0.790 1.210 -3.842
H 1.938 2.279 -3.019
H 0.130 -2.826 1.396
C 0.082 -0.894 0.512
C -3.085 0.174 3.951
N 2.027 0.278 -2.382
C 2.557 -0.982 -2.852
H 3.127 -1.472 -2.064
H -3.722 0.938 4.386
C 0.368 1.380 -0.975
H -3.691 -0.682 3.655
O -2.569 1.907 2.402
C 1.123 0.227 -1.321
C 1.795 1.274 -3.411
H 0.475 2.278 -1.562
C -0.503 1.398 0.095
H -1.532 -2.059 3.091
C -2.373 0.755 2.751
C 0.961 -0.938 -0.569
N -0.244 -1.896 1.405
H 1.494 -1.846 -0.801
H 2.524 1.128 -4.204
H 3.237 -0.790 -3.677
C -0.657 0.243 0.870
H -1.064 2.289 0.334

Harmonic vibrations (cm^-1): 49, 53, 72, 99, 117, 148, 166, 202, 221, 257, 266, 292, 365, 378, 418, 435, 445, 478, 523, 538, 573, 630, 639, 644, 651, 758, 761, 812, 812, 817, 823, 919, 944, 977, 990, 1042, 1045, 1085, 1115, 1134, 1150, 1160, 1170, 1213, 1248, 1277, 1285, 1322, 1370, 1376, 1385, 1408, 1446, 1449, 1479, 1484, 1488, 1490, 1496, 1504, 1519, 1536, 1556, 1578, 1615, 1682, 1721, 2970, 2991, 3044, 3079, 3092, 3116, 3132, 3142, 3162, 3215, 3217, 3231, 3259, 3683
Zero-point energy: 631 kJ/mol
Entropy at 298.15 K (vibrations below 60 cm^-1 counted as 60): 497.2 J/(mol K)
Rotational constants (GHz): 1.599, 0.321, 0.269

## CC(C)[C@H](O)/C=C/OC(F)(F)F, C7H11F3O2

23
CC(C)[C@H](O)/C=C/OC(F)(F)F
O 1.772 1.563 -0.952
H 1.235 2.131 -1.508
H 0.859 -0.196 -1.553
F -3.838 0.584 -2.061
C -3.761 0.265 -0.767
H 2.505 1.279 1.476
C 1.215 -1.800 0.548
C 1.009 0.399 -0.644
H 1.032 -2.320 -0.393
H 1.866 -2.426 1.157
H 2.810 -0.572 -0.184
F -3.764 -1.068 -0.698
C 1.851 -0.435 0.322
H 1.185 0.368 2.224
H -0.372 1.399 0.791
C 2.104 0.282 1.642
H 2.818 -0.281 2.243
F -4.832 0.723 -0.154
O -2.679 0.802 -0.174
C -1.454 0.411 -0.695
H -1.496 -0.193 -1.591
H 0.262 -1.701 1.069
C -0.331 0.784 -0.099

Harmonic vibrations (cm^-1): 12, 49, 60, 73, 109, 194, 224, 234, 247, 249, 308, 322, 336, 374, 438, 464, 476, 532, 596, 626, 636, 705, 820, 846, 902, 935, 953, 967, 980, 1040, 1072, 1136, 1161, 1176, 1208, 1212, 1245, 1265, 1291, 1324, 1338, 1362, 1376, 1392, 1406, 1418, 1439, 1497, 1502, 1512, 1521, 1734, 2991, 3032, 3038, 3042, 3104, 3108, 3116, 3134, 3191, 3208, 3836
Zero-point energy: 473 kJ/mol
Entropy at 298.15 K (vibrations below 60 cm^-1 counted as 60): 478.5 J/(mol K)
Rotational constants (GHz): 1.864, 0.371, 0.349

## CC(C)[C@H](O)/C=C\OC(F)(F)F, C7H11F3O2

23
CC(C)[C@H](O)/C=C\OC(F)(F)F
H 0.110 -0.995 -1.765
H -3.351 -1.563 -0.474
H -2.385 -1.557 1.000
C 3.417 0.090 0.883
C 1.636 1.124 -0.175
C -1.590 -0.319 -0.578
F 4.029 1.244 1.159
H 0.046 1.991 -1.154
C -0.715 -1.408 -1.186
F 3.671 -0.765 1.852
H -3.400 -0.166 0.609
C -2.757 -0.932 0.185
H -1.984 0.317 -1.377
F 3.953 -0.371 -0.248
H -0.346 -0.038 1.141
C 0.337 1.279 -0.392
H -1.306 -2.044 -1.844
H -0.293 -2.040 -0.402
H -1.143 2.134 1.454
O 2.082 0.230 0.792
H 2.409 1.656 -0.709
O -1.655 1.552 0.890
C -0.766 0.580 0.340

Harmonic vibrations (cm^-1): 7, 21, 56, 78, 110, 189, 203, 226, 234, 294, 303, 347, 362, 424, 436, 462, 496, 550, 590, 626, 635, 733, 763, 855, 902, 936, 941, 950, 975, 1045, 1074, 1097, 1146, 1177, 1203, 1210, 1246, 1277, 1279, 1323, 1340, 1349, 1366, 1405, 1416, 1426, 1449, 1496, 1498, 1510, 1522, 1731, 3019, 3031, 3032, 3038, 3102, 3108, 3122, 3143, 3187, 3226, 3837
Zero-point energy: 473 kJ/mol
Entropy at 298.15 K (vibrations below 60 cm^-1 counted as 60): 475.8 J/(mol K)
Rotational constants (GHz): 1.759, 0.416, 0.389

## CC(=O)/C=C\[C@H](O)S(C)(=O)=O, C6H10O4S

21
CC(=O)/C=C\[C@H](O)S(C)(=O)=O
H 1.221 -2.550 1.247
C -0.251 1.106 -0.976
C 0.884 0.215 -1.397
H -2.497 1.660 0.871
H -3.719 0.475 0.305
H -3.141 1.752 -0.802
H -0.633 1.645 -1.842
O -2.059 -0.672 -1.723
H 0.982 0.075 -2.465
O -1.206 -0.809 0.607
S -1.622 -0.020 -0.520
C 2.025 -1.857 1.499
H 0.570 1.604 0.697
O -0.012 2.024 0.034
H 2.406 -1.161 -1.078
H 2.950 -2.257 1.087
C 1.698 -0.493 -0.603
C 1.703 -0.529 0.886
C -2.873 1.098 0.023
H 2.100 -1.758 2.577
O 1.474 0.451 1.574

Harmonic vibrations (cm^-1): 36, 57, 92, 125, 153, 173, 204, 221, 264, 272, 317, 342, 395, 412, 490, 512, 585, 598, 678, 730, 757, 776, 792, 880, 944, 971, 981, 993, 1007, 1052, 1149, 1179, 1222, 1245, 1272, 1345, 1357, 1365, 1395, 1439, 1455, 1464, 1470, 1483, 1518, 1675, 1742, 3046, 3067, 3086, 3119, 3164, 3170, 3171, 3191, 3191, 3473
Zero-point energy: 426 kJ/mol
Entropy at 298.15 K (vibrations below 60 cm^-1 counted as 60): 454.9 J/(mol K)
Rotational constants (GHz): 1.637, 0.722, 0.692